## Enthalpies of homolysis, computed (gas phase, 298.15 K, ±2 kJ/mol)

### CC(=O)OC(CS(C)(=O)=O)c1ccccc1

{"bond": "C-S", "radicals_formed": "[CH2]C(OC(C)=O)c1ccccc1 + C[S](=O)=O", "enthalpy_of_homolysis_kj_per_mol": 306}
{"bond": "C-S", "radicals_formed": "CC(=O)OC(C[S](=O)=O)c1ccccc1 + methyl radical, [CH3]", "enthalpy_of_homolysis_kj_per_mol": 307}
{"bond": "C-O", "radicals_formed": "CC([O])=O + CS(=O)(=O)C[CH]c1ccccc1", "enthalpy_of_homolysis_kj_per_mol": 319}
{"bond": "C-C", "radicals_formed": "CC(=O)O[CH]c1ccccc1 + [CH2]S(C)(=O)=O", "enthalpy_of_homolysis_kj_per_mol": 336}
{"bond": "C-H", "radicals_formed": "CC(=O)O[C](CS(C)(=O)=O)c1ccccc1 + hydrogen atom, [H]", "enthalpy_of_homolysis_kj_per_mol": 365}
{"bond": "C-C", "radicals_formed": "methyl radical, [CH3] + CS(=O)(=O)CC(O[C]=O)c1ccccc1", "enthalpy_of_homolysis_kj_per_mol": 398}
{"bond": "C-H", "radicals_formed": "[CH2]C(=O)OC(CS(C)(=O)=O)c1ccccc1 + hydrogen atom, [H]", "enthalpy_of_homolysis_kj_per_mol": 416}
{"bond": "C-C", "radicals_formed": "CC(=O)O[CH]CS(C)(=O)=O + phenyl radical, [c]1ccccc1", "enthalpy_of_homolysis_kj_per_mol": 423}
{"bond": "C-O", "radicals_formed": "acetyl radical, C[C]=O + CS(=O)(=O)CC([O])c1ccccc1", "enthalpy_of_homolysis_kj_per_mol": 424}
{"bond": "C-H", "radicals_formed": "CC(=O)OC([CH]S(C)(=O)=O)c1ccccc1 + hydrogen atom, [H]", "enthalpy_of_homolysis_kj_per_mol": 426}
{"bond": "C-H", "radicals_formed": "[CH2]S(=O)(=O)CC(OC(C)=O)c1ccccc1 + hydrogen atom, [H]", "enthalpy_of_homolysis_kj_per_mol": 438}
{"bond": "C-H", "radicals_formed": "CC(=O)OC(CS(C)(=O)=O)c1c[c]ccc1 + hydrogen atom, [H]", "enthalpy_of_homolysis_kj_per_mol": 472}
{"bond": "C-H", "radicals_formed": "CC(=O)OC(CS(C)(=O)=O)c1cc[c]cc1 + hydrogen atom, [H]", "enthalpy_of_homolysis_kj_per_mol": 473}
{"bond": "C-H", "radicals_formed": "CC(=O)OC(CS(C)(=O)=O)c1[c]cccc1 + hydrogen atom, [H]", "enthalpy_of_homolysis_kj_per_mol": 473}

### Cc1nncs1

{"bond": "C-H", "radicals_formed": "[CH2]c1nncs1 + hydrogen atom, [H]", "enthalpy_of_homolysis_kj_per_mol": 383}
{"bond": "C-C", "radicals_formed": "methyl radical, [CH3] + [c]1nncs1", "enthalpy_of_homolysis_kj_per_mol": 450}
{"bond": "C-H", "radicals_formed": "Cc1nn[c]s1 + hydrogen atom, [H]", "enthalpy_of_homolysis_kj_per_mol": 475}

### COC(O)(CS)C(F)(F)F

{"bond": "C-S", "radicals_formed": "[CH2]C(O)(OC)C(F)(F)F + sulfanyl radical, [SH]", "enthalpy_of_homolysis_kj_per_mol": 323}
{"bond": "C-C", "radicals_formed": "CO[C](O)C(F)(F)F + [CH2]S", "enthalpy_of_homolysis_kj_per_mol": 349}
{"bond": "C-O", "radicals_formed": "methyl radical, [CH3] + [O]C(O)(CS)C(F)(F)F", "enthalpy_of_homolysis_kj_per_mol": 368}
{"bond": "S-H", "radicals_formed": "COC(O)(C[S])C(F)(F)F + hydrogen atom, [H]", "enthalpy_of_homolysis_kj_per_mol": 368}
{"bond": "C-O", "radicals_formed": "methoxy radical, C[O] + O[C](CS)C(F)(F)F", "enthalpy_of_homolysis_kj_per_mol": 369}
{"bond": "C-C", "radicals_formed": "CO[C](O)CS + F[C](F)F", "enthalpy_of_homolysis_kj_per_mol": 387}
{"bond": "C-H", "radicals_formed": "COC(O)([CH]S)C(F)(F)F + hydrogen atom, [H]", "enthalpy_of_homolysis_kj_per_mol": 398}
{"bond": "C-H", "radicals_formed": "[CH2]OC(O)(CS)C(F)(F)F + hydrogen atom, [H]", "enthalpy_of_homolysis_kj_per_mol": 410}
{"bond": "C-O", "radicals_formed": "CO[C](CS)C(F)(F)F + hydroxyl radical, [OH]", "enthalpy_of_homolysis_kj_per_mol": 413}
{"bond": "O-H", "radicals_formed": "COC([O])(CS)C(F)(F)F + hydrogen atom, [H]", "enthalpy_of_homolysis_kj_per_mol": 469}
{"bond": "C-F", "radicals_formed": "COC(O)(CS)[C](F)F + fluorine atom, [F]", "enthalpy_of_homolysis_kj_per_mol": 535}